# Bonds broken and formed, calculated (isolated molecules, 298.15 K, bond dissociation enthalpies in kcal/mol, ±0.5 kcal/mol)

CNC(=O)OCCN + OO -> NCCOC(=O)NCO + O; broken C-H in CNC(=O)OCCN 94.0, O-O in OO 50.1; formed C-O in NCCOC(=O)NCO 93.5, H-O in O 118.6; ΔH 144.1 - 212.1 = -68.0 kcal/mol

CC#CC(C)F + ClCl -> CC#CCl + CC(F)Cl; broken C-C in CC#CC(C)F 122.1, Cl-Cl in ClCl 57.8; formed C-Cl in CC#CCl 109.7, C-Cl in CC(F)Cl 85.5; ΔH 179.9 - 195.2 = -15.3 kcal/mol

CSCC(C)(C)C(=O)O + N -> CSCC(C)(C)N + O=CO; broken C-C in CSCC(C)(C)C(=O)O 87.3, N-H in N 107.2; formed C-N in CSCC(C)(C)N 84.9, C-H in O=CO 98.4; ΔH 194.5 - 183.3 = 11.2 kcal/mol